## Computed proton affinities (gas phase, 298.15 K, from a machine-learned potential, ±1.8 kJ/mol)

### CCC(C)CC(C)=O

| ion formed | atom | proton affinity (kJ/mol) |
| --- | --- | --- |
| CCC(C)CC(C)=[OH+] | O | 838 |

### CCC(C)CCO

| ion formed | atom | proton affinity (kJ/mol) |
| --- | --- | --- |
| CCC(C)CC[OH2+] | O | 801 |

### CCC(C)CO

| ion formed | atom | proton affinity (kJ/mol) |
| --- | --- | --- |
| CCC(C)C[OH2+] | O | 794 |